**Geometry, calculated (gas phase, Å, at the energy minimum)**

24
C8H13NO2
C -0.0495 1.7991 -1.3168
H 0.8178 -0.7815 -1.0220
C -0.8517 0.5233 -1.4239
O -2.4723 -0.8975 0.8381
N -0.2336 -0.5060 0.7333
H -1.5272 3.3123 -1.0991
H 0.7752 0.0343 2.4531
H -0.7712 -1.5634 -0.9739
C -1.4055 -0.6749 1.3841
H 0.3766 -2.9830 0.8265
C 1.3618 -2.8368 1.2482
H -1.8594 0.6913 -1.0408
H -1.3053 -0.5806 2.4758
C -0.7294 3.0534 -1.7967
H -1.1941 2.8906 -2.7687
H -0.9679 0.3010 -2.4892
H -0.0151 3.8686 -1.8499
C 1.7969 -1.6282 1.5962
H 2.7899 -1.5137 2.0162
C -0.2182 -0.6608 -0.7143
C 1.0100 -0.3555 1.4598
O 1.0795 1.8142 -0.8725
H 1.6097 0.4042 0.9582
H 1.9830 -3.7103 1.3784
SMILES: C=CCN(C=O)CCC(C)=O

19
C6H10FNO
H 2.0050 -1.6193 1.0581
C 0.0559 -1.1058 -0.5167
C -0.9647 1.1063 1.7942
C 0.2468 -0.5925 -1.9117
H -0.5900 0.0443 -3.7380
C -0.7623 -0.3192 -2.7358
N 0.6324 -0.2143 0.4770
C 1.6477 -0.6038 1.2829
F -2.0447 0.3010 1.4411
H -1.0057 -1.2470 -0.3117
H -0.5378 0.7079 2.7120
H -0.4063 1.4221 -0.2508
H 1.2713 -0.4360 -2.2307
H 0.8531 1.7923 0.9439
O 2.1290 0.0824 2.1648
H 0.5498 -2.0721 -0.4014
H -1.3439 2.1130 1.9653
C 0.0539 1.0995 0.6819
H -1.7895 -0.4589 -2.4247
SMILES: C=CCN(C=O)CCF

28
C8H17NOSi
H 0.3515 -1.7935 -2.1529
C 2.0415 -2.5642 -1.1754
C -0.0145 -0.3437 1.0438
H -1.0442 -3.1721 -0.5322
C -2.1704 -1.0957 0.2410
H 2.3952 1.3860 -0.1747
H 1.8504 3.0413 0.1006
C 0.7466 -2.2668 -1.2612
H 2.4487 -3.0283 -0.2863
H 0.2556 -3.0603 0.6565
C -0.5922 1.4379 -1.4140
H 2.7240 -2.3611 -1.9874
H 1.0109 -0.7119 0.9923
H 2.1324 1.9703 1.4685
H -2.1140 2.2573 1.3942
H 0.0195 0.7664 -2.0188
O -2.7313 -0.1013 0.6717
C 1.7510 2.0111 0.4463
H -0.4982 2.4398 -1.8363
H -0.7346 2.5403 2.4607
Si -0.0316 1.4395 0.3655
N -0.8460 -1.3132 0.3336
H -0.9938 3.5971 1.0761
H -1.6342 1.1315 -1.4984
C -1.0705 2.5649 1.4225
H -2.7088 -1.9065 -0.2714
H -0.3039 -0.3306 2.0993
C -0.2389 -2.5342 -0.1639
SMILES: C=CCN(C=O)C[Si](C)(C)C